Geometry, computed (isolated molecules, Å, at the energy minimum)

27
C11H13NO2
C 0.8515 1.0843 -0.3743
H 2.1794 0.4784 1.1925
H -1.2399 2.7858 -2.4450
O 1.8287 -1.9448 2.3708
C 0.8478 -2.1130 1.6745
H 1.3087 1.9746 1.5197
C 1.2197 0.9805 1.0781
H -1.1803 -0.7127 -0.3587
H 0.5899 -3.0898 1.2371
C -0.5085 2.0551 -2.1295
H -0.5095 2.7189 -0.0897
H -0.3020 1.1816 -4.0815
O -2.6491 -1.1387 2.3479
C 0.1683 0.2004 1.8717
N -0.0367 -1.1411 1.3460
C 0.9676 0.2258 -2.6364
C 1.3811 0.1943 -1.3080
C -0.0943 2.0174 -0.8031
C -2.4943 -1.3648 1.1757
C 0.0187 1.1542 -3.0499
H -1.0398 -2.4077 0.0457
C -1.1509 -1.4124 0.4841
H 1.3882 -0.4713 -3.3477
H 0.4824 0.1072 2.9092
H 2.1202 -0.5291 -0.9877
H -0.7907 0.7154 1.8500
H -3.3561 -1.5489 0.5085
SMILES: O=CCN(C=O)CCc1ccccc1